## Computed enthalpies of isomers of C8H9F2NO2 (isolated molecules, 298.15 K, ±0.6 kcal/mol)

isomer: ΔH relative to the lowest isomer listed (kcal/mol)
C=C(C)[C@H]1C(=O)NC(=O)[C@@H]1C(F)F: 0.0
C=C[C@H](CC#N)OC(=O)CC(F)F: 25.7
CCOc1[nH]cc(C(F)F)c1C=O: 30.5
N=C(Cc1ccco1)OCC(F)F: 34.1
CN(C)C(F)(F)c1coc(C=O)c1: 37.2
C#CN1[C@H](F)C[C@@H](C(=O)OC)[C@H]1F: 54.2